Calculated positions (Å), relaxed molecules. Atoms in no particular order

atom x y z
H1 1.525 1.022 0.365
H2 0.440 1.287 -1.812
H3 -1.928 0.487 -0.247
H4 0.009 -1.724 -1.469
H5 -0.052 -0.726 -3.029
H6 -0.539 2.270 0.402
C7 0.809 -0.883 0.932
C8 0.096 -0.765 -1.959
H9 1.619 -1.437 0.459
C10 0.381 0.344 -1.276
O11 -0.318 -1.739 0.929
H12 -1.092 -1.190 1.093
C13 0.606 0.444 0.207
H14 -0.359 1.366 1.910
O15 -1.792 0.643 0.694
H16 1.115 -0.664 1.962
C17 -0.519 1.267 0.837

Bonds of each atom but hydrogen, with their lengths:
C7: H9 1.089, O11 1.415, C13 1.526, H16 1.097
C8: H4 1.080, H5 1.081, C10 1.333
C10: H2 1.086, C8 1.333, C13 1.503
O11: C7 1.415, H12 0.963
C13: H1 1.097, C7 1.526, C10 1.503, C17 1.530
O15: H3 0.963, C17 1.425
C17: H6 1.093, C13 1.530, H14 1.089, O15 1.425

Double bond: C8=C10

SMILES: C=CC(CO)CO

Atoms in the order of the SMILES: C8, C10, C13, C17, O15, C7, O11

---

atom x y z
C1 -1.897 -2.194 0.705
H2 1.083 -1.457 1.452
H3 -1.996 -2.192 -0.372
N4 -1.270 0.205 -0.697
C5 0.797 1.880 0.978
Cl6 4.678 1.753 1.865
H7 2.404 3.298 1.169
C8 -0.404 -0.257 -1.610
C9 -1.024 0.169 0.737
H10 0.599 -0.446 -1.250
O11 -2.841 0.081 -2.840
C12 2.106 2.262 1.226
C13 -1.442 -1.134 1.368
N14 -1.889 -0.314 -3.537
H15 -2.218 0.320 -1.031
H16 -1.360 -1.164 2.450
C17 3.043 1.288 1.555
C18 1.366 -0.416 1.388
C19 -0.627 -0.491 -2.929
O20 -1.992 -0.565 -4.733
H21 3.427 -0.789 1.896
H22 -1.654 0.955 1.163
C23 2.685 -0.049 1.639
H24 0.063 2.632 0.715
C25 0.411 0.541 1.056
H26 0.140 -0.827 -3.600
H27 -2.191 -3.089 1.232

Bonds of each atom but hydrogen, with their lengths:
C1: H3 1.082, C13 1.330, H27 1.079
N4: C8 1.341, C9 1.455, H15 1.012
C5: C12 1.386, H24 1.083, C25 1.396
Cl6: C17 1.728
C8: N4 1.341, H10 1.082, C19 1.358
C9: N4 1.455, C13 1.507, H22 1.094, C25 1.516
O11: N14 1.244
C12: C5 1.386, H7 1.080, C17 1.391
C13: C1 1.330, C9 1.507, H16 1.086
N14: O11 1.244, C19 1.412, O20 1.226
C17: Cl6 1.728, C12 1.391, C23 1.387
C18: H2 1.081, C23 1.392, C25 1.392
C19: C8 1.358, N14 1.412, H26 1.073
O20: N14 1.226
C23: C17 1.387, C18 1.392, H21 1.079
C25: C5 1.396, C9 1.516, C18 1.392

Double bonds: C1=C13, C8=C19, O11=N14
Aromatic bonds: C5:C12, C5:C25, C12:C17, C17:C23, C18:C23, C18:C25

C9 [C@H]: H22, N4, C25 anticlockwise seen from C13
C8=C19 Z: N4 and N14 on the same side

SMILES: C=C[C@H](N/C=C\[N+](=O)[O-])c1ccc(Cl)cc1

Atoms in the order of the SMILES: C1, C13, C9, N4, C8, C19, N14, O11, O20, C25, C18, C23, C17, Cl6, C12, C5

---

atom x y z
H1 -0.109 0.136 -2.609
H2 0.095 -3.112 -0.903
C3 2.147 1.858 0.302
H4 2.766 0.129 2.146
C5 -0.024 1.742 1.315
C6 -1.443 -1.220 0.335
C7 -0.918 -1.214 -1.093
O8 -2.197 2.009 0.384
H9 1.175 0.022 2.906
H10 -1.626 -1.750 -3.082
H11 -0.523 1.317 2.185
H12 -0.683 -0.852 1.024
C13 0.338 -2.087 -1.183
H14 0.122 2.812 1.530
C15 -0.520 0.153 -1.598
N16 -0.579 1.292 -1.053
H17 2.086 1.544 2.966
C18 -1.985 -1.750 -2.052
C19 1.842 0.672 2.343
H20 1.686 2.145 -0.639
H21 2.436 2.772 0.843
H22 1.110 -1.713 -0.510
H23 0.739 -2.100 -2.198
C24 -1.056 1.649 0.197
H25 -2.239 -2.775 -1.783
N26 1.225 1.043 1.080
H27 -1.683 -2.244 0.620
H28 -2.342 -0.615 0.441
H29 -2.891 -1.145 -2.003
H30 3.048 1.285 0.090

Bonds of each atom but hydrogen, with their lengths:
C3: H20 1.086, H21 1.101, N26 1.456, H30 1.089
C5: H11 1.089, H14 1.101, C24 1.524, N26 1.450
C6: C7 1.521, H12 1.090, H27 1.090, H28 1.089
C7: C6 1.521, C13 1.532, C15 1.511, C18 1.531
O8: C24 1.211
C13: H2 1.090, C7 1.532, H22 1.090, H23 1.091
C15: H1 1.091, C7 1.511, N16 1.264
N16: C15 1.264, C24 1.385
C18: C7 1.531, H10 1.091, H25 1.090, H29 1.091
C19: H4 1.090, H9 1.088, H17 1.099, N26 1.454
C24: C5 1.524, O8 1.211, N16 1.385
N26: C3 1.456, C5 1.450, C19 1.454

Double bonds: O8=C24, C15=N16

N16=C15 Z: C24 and C7 on the same side

SMILES: CN(C)CC(=O)/N=C\C(C)(C)C

Atoms in the order of the SMILES: C3, N26, C19, C5, C24, O8, N16, C15, C7, C6, C18, C13

---

atom x y z
C1 0.455 0.556 0.453
H2 -1.238 -0.605 1.094
C3 -0.966 0.021 0.239
H4 -3.229 0.148 -1.378
H5 2.568 -2.258 -2.157
H6 2.097 -2.951 -0.578
H7 3.499 -1.875 -0.682
H8 -0.998 -0.593 -0.662
O9 -1.918 1.809 -1.172
C10 -1.942 1.148 0.100
H11 0.640 0.553 2.462
N12 0.533 1.244 1.729
O13 1.655 -0.951 -0.924
H14 -2.002 1.827 0.940
C15 -3.081 1.058 -0.809
O16 1.914 -1.173 1.295
H17 1.365 1.818 1.764
H18 -3.966 1.651 -0.623
H19 0.673 1.258 -0.353
C20 1.428 -0.604 0.349
C21 2.513 -2.087 -1.089

Bonds of each atom but hydrogen, with their lengths:
C1: C3 1.533, N12 1.452, H19 1.091, C20 1.518
C3: C1 1.533, H2 1.094, H8 1.091, C10 1.497
O9: C10 1.434, C15 1.431
C10: C3 1.497, O9 1.434, H14 1.082, C15 1.460
N12: C1 1.452, H11 1.013, H17 1.011
O13: C20 1.339, C21 1.433
C15: H4 1.083, O9 1.431, C10 1.460, H18 1.081
O16: C20 1.206
C20: C1 1.518, O13 1.339, O16 1.206
C21: H5 1.083, H6 1.087, H7 1.088, O13 1.433

Double bond: O16=C20

C1 [C@H]: H19, N12, C3 anticlockwise seen from C20

SMILES: COC(=O)[C@H](N)C[C@@H]1CO1

Atoms in the order of the SMILES: C21, O13, C20, O16, C1, N12, C3, C10, C15, O9

---

atom x y z
C1 -0.571 0.261 -1.718
H2 -1.227 1.610 -3.401
C3 -0.769 0.080 1.296
H4 1.240 0.300 4.017
O5 -1.318 0.804 -3.923
C6 1.474 -0.667 0.778
H7 2.877 -0.597 2.394
O8 -0.599 1.423 -1.416
H9 -0.085 -0.791 -3.492
C10 0.938 0.096 3.001
H11 2.171 -1.060 0.052
O12 -0.207 -0.748 -0.903
C13 1.858 -0.407 2.089
H14 -1.782 0.267 0.970
H15 -1.759 -0.969 -2.970
H16 -1.091 0.730 3.308
C17 -0.373 0.338 2.602
C18 -0.943 -0.253 -3.085
C19 0.166 -0.417 0.404

Bonds of each atom but hydrogen, with their lengths:
C1: O8 1.201, O12 1.347, C18 1.507
C3: H14 1.080, C17 1.389, C19 1.385
O5: H2 0.965, C18 1.400
C6: H11 1.080, C13 1.391, C19 1.383
O8: C1 1.201
C10: H4 1.079, C13 1.390, C17 1.392
O12: C1 1.347, C19 1.399
C13: C6 1.391, H7 1.081, C10 1.390
C17: C3 1.389, C10 1.392, H16 1.081
C18: C1 1.507, O5 1.400, H9 1.091, H15 1.092
C19: C3 1.385, C6 1.383, O12 1.399

Double bond: C1=O8
Aromatic bonds: C3:C17, C3:C19, C6:C13, C6:C19, C10:C13, C10:C17

SMILES: O=C(CO)Oc1ccccc1

Atoms in the order of the SMILES: O8, C1, C18, O5, O12, C19, C6, C13, C10, C17, C3

---

atom x y z
C1 1.355 1.542 2.473
H2 2.413 1.516 0.650
H3 -0.241 -2.158 2.722
Si4 -0.258 -0.734 2.324
F5 -0.108 -1.050 -4.444
H6 1.806 3.169 1.213
C7 -1.068 0.513 -0.112
H8 -0.054 -2.458 -2.360
H9 0.221 -2.614 0.081
C10 -0.542 -0.640 0.483
C11 -1.230 0.602 -1.488
C12 1.886 2.106 1.388
C13 1.379 0.076 2.770
H14 -1.634 1.498 -1.936
C15 -0.338 -1.628 -1.728
H16 -1.354 -0.031 3.026
F17 -1.099 0.851 -4.228
H18 1.575 -0.103 3.830
C19 -0.860 -0.470 -2.292
H20 -1.354 1.355 0.504
C21 -0.183 -1.707 -0.350
H22 2.168 -0.419 2.200
C23 -1.072 -0.406 -3.776
F24 -2.234 -0.974 -4.133
H25 0.824 2.168 3.183

Bonds of each atom but hydrogen, with their lengths:
C1: C12 1.333, C13 1.496, H25 1.085
Si4: H3 1.479, C10 1.865, C13 1.880, H16 1.479
F5: C23 1.338
C7: C10 1.400, C11 1.388, H20 1.082
C10: Si4 1.865, C7 1.400, C21 1.400
C11: C7 1.388, H14 1.080, C19 1.390
C12: C1 1.333, H2 1.082, H6 1.080
C13: C1 1.496, Si4 1.880, H18 1.093, H22 1.092
C15: H8 1.081, C19 1.390, C21 1.389
F17: C23 1.336
C19: C11 1.390, C15 1.390, C23 1.500
C21: H9 1.082, C10 1.400, C15 1.389
C23: F5 1.338, F17 1.336, C19 1.500, F24 1.342
F24: C23 1.342

Double bond: C1=C12
Aromatic bonds: C7:C10, C7:C11, C10:C21, C11:C19, C15:C19, C15:C21

SMILES: C=CC[SiH2]c1ccc(C(F)(F)F)cc1

Atoms in the order of the SMILES: C12, C1, C13, Si4, C10, C21, C15, C19, C23, F5, F24, F17, C11, C7

---

atom x y z
C1 -0.769 -0.035 2.351
S2 1.561 -0.506 1.422
C3 -0.473 1.201 -2.225
H4 -1.575 0.204 3.026
C5 0.726 0.369 -1.865
C6 0.452 -0.908 -1.121
C7 0.540 -0.098 2.734
H8 1.289 -1.590 -1.257
H9 -0.236 2.184 -2.655
O10 -1.604 0.807 -2.077
H11 -1.894 -0.314 0.456
S12 2.193 0.913 -2.284
C13 0.233 -0.606 0.335
H14 0.956 0.064 3.713
H15 -0.456 -1.361 -1.521
C16 -0.944 -0.322 0.969

Bonds of each atom but hydrogen, with their lengths:
C1: H4 1.078, C7 1.365, C16 1.422
S2: C7 1.712, C13 1.719
C3: C5 1.503, H9 1.099, O10 1.207
C5: C3 1.503, C6 1.503, S12 1.620
C6: C5 1.503, H8 1.088, C13 1.503, H15 1.091
C7: C1 1.365, S2 1.712, H14 1.076
O10: C3 1.207
S12: C5 1.620
C13: S2 1.719, C6 1.503, C16 1.367
C16: C1 1.422, H11 1.080, C13 1.367

Double bonds: C3=O10, C5=S12
Aromatic bonds: C1:C7, C1:C16, S2:C7, S2:C13, C13:C16

SMILES: O=CC(=S)Cc1cccs1

Atoms in the order of the SMILES: O10, C3, C5, S12, C6, C13, C16, C1, C7, S2

---

atom x y z
H1 0.966 0.033 -2.114
H2 0.878 -1.919 -0.651
H3 2.559 0.249 3.566
C4 0.352 0.196 -1.229
H5 0.540 -2.339 2.045
H6 1.398 1.919 0.023
H7 -3.704 0.077 -3.028
H8 -3.221 1.616 -2.283
C9 0.999 0.920 -0.075
O10 -1.181 -0.737 -3.339
H11 1.187 1.261 3.068
H12 -2.881 1.294 -3.993
C13 2.001 0.619 2.709
C14 -2.939 0.849 -3.002
N15 1.509 -0.499 1.936
C16 -1.612 0.202 -2.690
C17 0.301 -1.063 -0.301
H18 1.463 -1.889 3.482
C19 0.808 -1.513 2.699
C20 0.989 -0.180 0.713
H21 2.668 1.218 2.091
H22 -0.105 -1.124 3.165
H23 -0.714 -1.374 -0.057
H24 -1.345 1.445 -1.082
N25 -0.919 0.739 -1.653

Bonds of each atom but hydrogen, with their lengths:
C4: H1 1.089, C9 1.508, C17 1.565, N25 1.446
C9: C4 1.508, H6 1.080, C20 1.353
O10: C16 1.220
C13: H3 1.088, H11 1.097, N15 1.446, H21 1.089
C14: H7 1.087, H8 1.088, H12 1.088, C16 1.509
N15: C13 1.446, C19 1.450, C20 1.367
C16: O10 1.220, C14 1.509, N25 1.358
C17: H2 1.090, C4 1.565, C20 1.510, H23 1.089
C19: H5 1.087, N15 1.450, H18 1.088, H22 1.096
C20: C9 1.353, N15 1.367, C17 1.510
N25: C4 1.446, C16 1.358, H24 1.003

Double bonds: C9=C20, O10=C16

SMILES: CC(=O)N[C@H]1C=C(N(C)C)C1

Atoms in the order of the SMILES: C14, C16, O10, N25, C4, C9, C20, N15, C13, C19, C17